Enthalpies of isomers (calculated, isolated molecules, 298.15 K):

**C12H11NO2S (±3 kJ/mol)**

{"isomer": "CS(=O)(=O)c1cccc(-c2ccccc2)n1", "enthalpy_above_the_lowest_of_these_kj_per_mol": 26.2}
{"isomer": "C=C(/C=C/S(C)(=O)=O)c1ccc(C#N)cc1", "enthalpy_above_the_lowest_of_these_kj_per_mol": 141.5}
{"isomer": "O=C(Cc1cccs1)[C@H](O)c1ccncc1", "enthalpy_above_the_lowest_of_these_kj_per_mol": 45.5}
{"isomer": "CS(=O)(=O)c1cnccc1-c1ccccc1", "enthalpy_above_the_lowest_of_these_kj_per_mol": 46.2}
{"isomer": "CCc1ccc(-c2ccc([N+](=O)[O-])cc2)s1", "enthalpy_above_the_lowest_of_these_kj_per_mol": 240.4}
{"isomer": "C[S@](=O)/C=C/C(=O)Cc1ccc(C#N)cc1", "enthalpy_above_the_lowest_of_these_kj_per_mol": 152.1}
{"isomer": "CS/C=C/C(=O)OCc1ccc(C#N)cc1", "enthalpy_above_the_lowest_of_these_kj_per_mol": 49.0}
{"isomer": "O=[N+]([O-])c1ccc(CCc2cccs2)cc1", "enthalpy_above_the_lowest_of_these_kj_per_mol": 253.8}
{"isomer": "CS[C@H]1COC(=O)[C@@H]1c1ccc(C#N)cc1", "enthalpy_above_the_lowest_of_these_kj_per_mol": 0.0}
{"isomer": "CSCC(=O)/C=C(\\O)c1ccc(C#N)cc1", "enthalpy_above_the_lowest_of_these_kj_per_mol": 21.8}
{"isomer": "CS(=O)(=O)c1ccc(-c2ccccc2)nc1", "enthalpy_above_the_lowest_of_these_kj_per_mol": 29.0}
{"isomer": "C=Cc1ccc2ccc(S(C)(=O)=O)nc2c1", "enthalpy_above_the_lowest_of_these_kj_per_mol": 61.5}

**C7H16BNO3 (±0.9 kJ/mol)**

{"isomer": "CO/C(CC(C)C)=N\\CB(O)O", "enthalpy_above_the_lowest_of_these_kj_per_mol": 19.8}
{"isomer": "CO/C(CC(C)C)=N/CB(O)O", "enthalpy_above_the_lowest_of_these_kj_per_mol": 0.0}

**C7H12F3N (±2 kJ/mol)**

{"isomer": "FC(F)(F)[C@H]1CCCCCN1", "enthalpy_above_the_lowest_of_these_kj_per_mol": 29.8}
{"isomer": "CC[C@H]1CCN(C(F)(F)F)C1", "enthalpy_above_the_lowest_of_these_kj_per_mol": 14.2}
{"isomer": "NC[C@H]1CCC[C@@H]1C(F)(F)F", "enthalpy_above_the_lowest_of_these_kj_per_mol": 0.0}

**C11H10N2O4 (±1.1 kJ/mol)**

{"isomer": "Nc1ccc([C@H]2C(=O)NC(=O)[C@@H]2C(=O)O)cc1", "enthalpy_above_the_lowest_of_these_kj_per_mol": 0.0}
{"isomer": "Nc1ccc([C@H]2C(=O)NC(=O)[C@H]2C(=O)O)cc1", "enthalpy_above_the_lowest_of_these_kj_per_mol": 10.8}

**C6H15NSi (±0.8 kJ/mol)**

{"isomer": "C[N@]1C[C@H]1[Si](C)(C)C", "enthalpy_above_the_lowest_of_these_kj_per_mol": 0.0}
{"isomer": "C[N@]1C[C@@H]1[Si](C)(C)C", "enthalpy_above_the_lowest_of_these_kj_per_mol": 13.5}

**C6H8F3NO (±2 kJ/mol)**

{"isomer": "CN(/C=C/C(F)(F)F)CC=O", "enthalpy_above_the_lowest_of_these_kj_per_mol": 0.0}
{"isomer": "C=CO[C@H](N)/C=C/C(F)(F)F", "enthalpy_above_the_lowest_of_these_kj_per_mol": 24.0}
{"isomer": "C=CO[C@H](/C=C\\N)C(F)(F)F", "enthalpy_above_the_lowest_of_these_kj_per_mol": 27.3}
{"isomer": "C=CCN/C=C\\OC(F)(F)F", "enthalpy_above_the_lowest_of_these_kj_per_mol": 33.9}

**C17H22N2O3S (±1.4 kJ/mol)**

{"isomer": "C=C[C@H]1O[C@H]2OCCC[C@@H]2C[C@@H]1[C@@](C)(NOC#N)c1ccsc1", "enthalpy_above_the_lowest_of_these_kj_per_mol": 6.0}
{"isomer": "C=C[C@H]1O[C@H]2OCCC[C@H]2C[C@@H]1[C@@](C)(NOC#N)c1ccsc1", "enthalpy_above_the_lowest_of_these_kj_per_mol": 2.9}
{"isomer": "C=C[C@H]1O[C@@H]2OCCC[C@H]2C[C@@H]1[C@@](C)(NOC#N)c1ccsc1", "enthalpy_above_the_lowest_of_these_kj_per_mol": 8.3}
{"isomer": "C=C[C@H]1O[C@H]2OCCC[C@@H]2C[C@@H]1[C@](C)(NOC#N)c1ccsc1", "enthalpy_above_the_lowest_of_these_kj_per_mol": 0.0}

**C4H8BCl (±1.2 kJ/mol)**

{"isomer": "ClCBC1CC1", "enthalpy_above_the_lowest_of_these_kj_per_mol": 95.4}
{"isomer": "ClBCC1CC1", "enthalpy_above_the_lowest_of_these_kj_per_mol": 0.0}